Bond dissociation enthalpies (calculated, gas phase, 298.15 K, some bonds left out, machine-learned potential, ±2 kJ/mol)

**NNC1CC(N)(CO)C1**

bond: radicals formed, bond dissociation enthalpy (kJ/mol)
O-H: NNC1CC(N)(C[O])C1 + [H] (hydrogen atom), 444
C-H: NNC1[CH]C(N)(CO)C1 + [H] (hydrogen atom), 426
N-H: [NH]C1(CO)CC(NN)C1 + [H] (hydrogen atom), 421
C-O: [CH2]C1(N)CC(NN)C1 + [OH] (hydroxyl radical), 405
C-H: NNC1CC(N)([CH]O)C1 + [H] (hydrogen atom), 398
C-H: NN[C]1CC(N)(CO)C1 + [H] (hydrogen atom), 388
C-N: NNC1C[C](CO)C1 + [NH2] (amino radical), 384
C-C: NNC1C[C](N)C1 + [CH2]O, 353
N-H: [NH]NC1CC(N)(CO)C1 + [H] (hydrogen atom), 344
N-H: N[N]C1CC(N)(CO)C1 + [H] (hydrogen atom), 334
C-N: [NH]N + NC1(CO)C[CH]C1, 291
N-N: [NH2] (amino radical) + [NH]C1CC(N)(CO)C1, 269

**NNC1CC(NO)(NO)C2NCCC12**

C-H: NNC1[CH]C(NO)(NO)C2NCCC12 + [H] (hydrogen atom), 438
C-H: NNC1CC(NO)(NO)C2NCC[C]12 + [H] (hydrogen atom), 431
C-H: NNC1CC(NO)(NO)C2NC[CH]C12 + [H] (hydrogen atom), 415
C-H: NNC1CC(NO)(NO)C2N[CH]CC12 + [H] (hydrogen atom), 401
C-H: NNC1CC(NO)(NO)[C]2NCCC21 + [H] (hydrogen atom), 397
N-H: NNC1CC(NO)(NO)C2[N]CCC12 + [H] (hydrogen atom), 394
C-H: NN[C]1CC(NO)(NO)C2NCCC12 + [H] (hydrogen atom), 391
N-H: NNC1CC([N]O)(NO)C2NCCC12 + [H] (hydrogen atom), 360
N-H: [NH]NC1CC(NO)(NO)C2NCCC12 + [H] (hydrogen atom), 343
N-H: N[N]C1CC(NO)(NO)C2NCCC12 + [H] (hydrogen atom), 342
O-H: NNC1CC(N[O])(NO)C2NCCC12 + [H] (hydrogen atom), 331
C-N: NNC1C[C](NO)C2NCCC12 + [NH]O, 296
C-N: [NH]N + ONC1(NO)C[CH]C2CCNC21, 281
N-N: [NH2] (amino radical) + [NH]C1CC(NO)(NO)C2NCCC12, 280
N-O: [NH]C1(NO)CC(NN)C2CCNC21 + [OH] (hydroxyl radical), 280

**NNC1CC([N+](=O)[O-])C(C(=O)NC2CCCNCCC2)CCN1**

N-H: NNC1CC([N+](=O)[O-])C(C(=O)[N]C2CCCNCCC2)CCN1 + [H] (hydrogen atom), 446
C-N: NNC1CC([N+](=O)[O-])C([C]=O)CCN1 + [NH]C1CCCNCCC1, 413
C-H: NNC1CC([N+](=O)[O-])C(C(=O)NC2CCCNCCC2)[CH]CN1 + [H] (hydrogen atom), 411
C-H: NNC1[CH]C([N+](=O)[O-])C(C(=O)NC2CCCNCCC2)CCN1 + [H] (hydrogen atom), 410
C-H: NNC1CC([N+](=O)[O-])C(C(=O)NC2[CH]CCNCCC2)CCN1 + [H] (hydrogen atom), 406
C-N: [NH]C(=O)C1CCNC(NN)CC1[N+](=O)[O-] + [CH]1CCCNCCC1, 400
N-H: NNC1CC([N+](=O)[O-])C(C(=O)NC2CCCNCCC2)CC[N]1 + [H] (hydrogen atom), 400
C-H: NNC1CC([N+](=O)[O-])C(C(=O)NC2C[CH]CNCCC2)CCN1 + [H] (hydrogen atom), 397
N-H: NNC1CC([N+](=O)[O-])C(C(=O)NC2CCC[N]CCC2)CCN1 + [H] (hydrogen atom), 395
C-H: NNC1CC([N+](=O)[O-])C(C(=O)N[C]2CCCNCCC2)CCN1 + [H] (hydrogen atom), 390
C-H: NNC1CC([N+](=O)[O-])C(C(=O)NC2CC[CH]NCCC2)CCN1 + [H] (hydrogen atom), 387
C-H: NNC1CC([N+](=O)[O-])C(C(=O)NC2CCCNCCC2)C[CH]N1 + [H] (hydrogen atom), 385
C-H: NNC1CC([N+](=O)[O-])[C](C(=O)NC2CCCNCCC2)CCN1 + [H] (hydrogen atom), 385
C-H: NNC1C[C]([N+](=O)[O-])C(C(=O)NC2CCCNCCC2)CCN1 + [H] (hydrogen atom), 379
C-H: NN[C]1CC([N+](=O)[O-])C(C(=O)NC2CCCNCCC2)CCN1 + [H] (hydrogen atom), 372
C-C: NNC1CC([N+](=O)[O-])[CH]CCN1 + O=[C]NC1CCCNCCC1, 356
N-H: [NH]NC1CC([N+](=O)[O-])C(C(=O)NC2CCCNCCC2)CCN1 + [H] (hydrogen atom), 340
N-H: N[N]C1CC([N+](=O)[O-])C(C(=O)NC2CCCNCCC2)CCN1 + [H] (hydrogen atom), 332
N-N: [NH2] (amino radical) + [NH]C1CC([N+](=O)[O-])C(C(=O)NC2CCCNCCC2)CCN1, 280
C-N: [NH]N + O=C(NC1CCCNCCC1)C1CCN[CH]CC1[N+](=O)[O-], 261

**NNC1CC1NCCO**

C-H: NNC1[CH]C1NCCO + [H] (hydrogen atom), 460
O-H: NNC1CC1NCC[O] + [H] (hydrogen atom), 448
C-H: NN[C]1CC1NCCO + [H] (hydrogen atom), 417
C-H: NNC1C[C]1NCCO + [H] (hydrogen atom), 412
C-O: [CH2]CNC1CC1NN + [OH] (hydroxyl radical), 407
C-H: NNC1CC1NC[CH]O + [H] (hydrogen atom), 397
C-N: NNC1[CH]C1 + [NH]CCO, 391
C-H: NNC1CC1N[CH]CO + [H] (hydrogen atom), 386
N-H: NNC1CC1[N]CCO + [H] (hydrogen atom), 381
N-H: [NH]NC1CC1NCCO + [H] (hydrogen atom), 343
C-C: [CH2]NC1CC1NN + [CH2]O, 342
C-N: [NH]C1CC1NN + [CH2]CO, 337
N-H: N[N]C1CC1NCCO + [H] (hydrogen atom), 329
C-N: [NH]N + OCCNC1[CH]C1, 324
N-N: [NH2] (amino radical) + [NH]C1CC1NCCO, 251

**NNC1CCC(C(F)(F)F)CCC1S(=O)(=O)c1nccnn1**

C-F: NNC1CCC([C](F)F)CCC1S(=O)(=O)c1nccnn1 + [F] (fluorine atom), 536
C-H: NNC1CCC(C(F)(F)F)CCC1S(=O)(=O)c1nc[c]nn1 + [H] (hydrogen atom), 461
C-H: NNC1CCC(C(F)(F)F)CCC1S(=O)(=O)c1n[c]cnn1 + [H] (hydrogen atom), 446
C-H: NNC1C[CH]C(C(F)(F)F)CCC1S(=O)(=O)c1nccnn1 + [H] (hydrogen atom), 413
C-C: NNC1CC[CH]CCC1S(=O)(=O)c1nccnn1 + F[C](F)F, 412
C-H: NNC1CC[C](C(F)(F)F)CCC1S(=O)(=O)c1nccnn1 + [H] (hydrogen atom), 410
C-H: NNC1[CH]CC(C(F)(F)F)CCC1S(=O)(=O)c1nccnn1 + [H] (hydrogen atom), 408
C-H: NNC1CCC(C(F)(F)F)[CH]CC1S(=O)(=O)c1nccnn1 + [H] (hydrogen atom), 406
C-H: NNC1CCC(C(F)(F)F)C[CH]C1S(=O)(=O)c1nccnn1 + [H] (hydrogen atom), 403
C-H: NNC1CCC(C(F)(F)F)CC[C]1S(=O)(=O)c1nccnn1 + [H] (hydrogen atom), 399
C-H: NN[C]1CCC(C(F)(F)F)CCC1S(=O)(=O)c1nccnn1 + [H] (hydrogen atom), 364
N-H: [NH]NC1CCC(C(F)(F)F)CCC1S(=O)(=O)c1nccnn1 + [H] (hydrogen atom), 341
N-H: N[N]C1CCC(C(F)(F)F)CCC1S(=O)(=O)c1nccnn1 + [H] (hydrogen atom), 334
C-S: NNC1[CH]CCC(C(F)(F)F)CC1 + O=[S](=O)c1nccnn1, 308
C-S: NNC1CCC(C(F)(F)F)CCC1[S](=O)=O + [c]1nccnn1, 305
N-N: [NH2] (amino radical) + [NH]C1CCC(C(F)(F)F)CCC1S(=O)(=O)c1nccnn1, 280
C-N: [NH]N + O=S(=O)(c1nccnn1)C1[CH]CCC(C(F)(F)F)CC1, 269